**Reaction energies, computed (gas phase, 298.15 K, ±0.5 kcal/mol)**

| reaction | heat of reaction (kcal/mol) | Gibbs energy of reaction (kcal/mol) | log10 K |
| --- | --- | --- | --- |
| CBB(O)O + ClCl (chlorine) → OB(O)BCCl + Cl (hydrogen chloride) | -28.6 | -27.3 | 20.0 |
| CBBr + ClCl (chlorine) → ClCBBr + Cl (hydrogen chloride) | -23.9 | -23.2 | 17.0 |
| CBC#CC + ClCl (chlorine) → CC#CBCCl + Cl (hydrogen chloride) | -25.7 | -24.8 | 18.2 |
| CBC#CC + ClCl (chlorine) → CBC#CCCl + Cl (hydrogen chloride) | -23.8 | -23.3 | 17.0 |
| CBC(=O)O + CO (methanol) → CBC(=O)OC + O (water) | -4.8 | -3.7 | 2.7 |
| CBC(=O)O + ClCl (chlorine) → O=C(O)BCCl + Cl (hydrogen chloride) | -23.8 | -23.2 | 17.0 |